Calculated bonds broken and formed (isolated molecules, 298.15 K, bond dissociation enthalpies in kcal/mol, ±0.5 kcal/mol):

CC(C)CC#CCC#N + chlorine (ClCl) -> CC(Cl)CC#CCC#N + chloromethane (CCl)
Broken: C-C in CC(C)CC#CCC#N 90.1, Cl-Cl in chlorine (ClCl) 57.8
Formed: C-Cl in CC(Cl)CC#CCC#N 85.9, C-Cl in chloromethane (CCl) 83.6
ΔH = 147.9 - 169.5 = -21.6 kcal/mol